Bond lengths and angles, computed (gas phase, atoms numbered as in the SMILES, hydrogens last):

**CN(C)CCc1cccc([N+](=O)[O-])c1**

{"bond": "C1-N2", "length_angstrom": 1.452}
{"bond": "N2-C3", "length_angstrom": 1.452}
{"bond": "N2-C4", "length_angstrom": 1.452}
{"bond": "C4-C5", "length_angstrom": 1.530}
{"bond": "C5-C6", "length_angstrom": 1.502}
{"bond": "C6:C7", "length_angstrom": 1.394}
{"bond": "C7:C8", "length_angstrom": 1.392}
{"bond": "C8:C9", "length_angstrom": 1.387}
{"bond": "C9:C10", "length_angstrom": 1.387}
{"bond": "C10-N11", "length_angstrom": 1.470}
{"bond": "N11=O12", "length_angstrom": 1.222}
{"bond": "N11-O13", "length_angstrom": 1.223}
{"bond": "C10:C14", "length_angstrom": 1.385}
{"bond": "C14:C6", "length_angstrom": 1.393}

{"angle": "C1-N2-C3", "value_degrees": 109.7}
{"angle": "C1-N2-C4", "value_degrees": 111.6}
{"angle": "C3-N2-C4", "value_degrees": 110.4}
{"angle": "N2-C4-C5", "value_degrees": 113.0}
{"angle": "C4-C5-C6", "value_degrees": 112.0}
{"angle": "C5-C6-C7", "value_degrees": 120.7}
{"angle": "C5-C6-C14", "value_degrees": 120.6}
{"angle": "C7-C6-C14", "value_degrees": 118.6}
{"angle": "C6-C7-C8", "value_degrees": 121.3}
{"angle": "C7-C8-C9", "value_degrees": 120.2}
{"angle": "C8-C9-C10", "value_degrees": 117.8}
{"angle": "C9-C10-N11", "value_degrees": 118.6}
{"angle": "C9-C10-C14", "value_degrees": 122.8}
{"angle": "N11-C10-C14", "value_degrees": 118.5}

**NS(=O)(=O)CSc1nnc(CCCn2cncn2)[nH]1**

{"bond": "N1-S2", "length_angstrom": 1.623}
{"bond": "S2=O3", "length_angstrom": 1.425}
{"bond": "S2=O4", "length_angstrom": 1.436}
{"bond": "S2-C5", "length_angstrom": 1.792}
{"bond": "C5-S6", "length_angstrom": 1.802}
{"bond": "S6-C7", "length_angstrom": 1.747}
{"bond": "C7:N8", "length_angstrom": 1.312}
{"bond": "N8:N9", "length_angstrom": 1.380}
{"bond": "N9:C10", "length_angstrom": 1.315}
{"bond": "C10-C11", "length_angstrom": 1.491}
{"bond": "C11-C12", "length_angstrom": 1.528}
{"bond": "C12-C13", "length_angstrom": 1.526}
{"bond": "C13-N14", "length_angstrom": 1.453}
{"bond": "N14:C15", "length_angstrom": 1.338}
{"bond": "C15:N16", "length_angstrom": 1.325}
{"bond": "N16:C17", "length_angstrom": 1.359}
{"bond": "C17:N18", "length_angstrom": 1.321}
{"bond": "C10:N19", "length_angstrom": 1.354}
{"bond": "N19:C7", "length_angstrom": 1.363}
{"bond": "N18:N14", "length_angstrom": 1.352}

{"angle": "N1-S2-O3", "value_degrees": 108.0}
{"angle": "N1-S2-O4", "value_degrees": 110.7}
{"angle": "N1-S2-C5", "value_degrees": 99.6}
{"angle": "O3-S2-O4", "value_degrees": 119.5}
{"angle": "O3-S2-C5", "value_degrees": 109.1}
{"angle": "O4-S2-C5", "value_degrees": 108.0}
{"angle": "S2-C5-S6", "value_degrees": 114.7}
{"angle": "C5-S6-C7", "value_degrees": 98.9}
{"angle": "S6-C7-N8", "value_degrees": 125.7}
{"angle": "S6-C7-N19", "value_degrees": 123.9}
{"angle": "N8-C7-N19", "value_degrees": 110.4}
{"angle": "C7-N8-N9", "value_degrees": 106.8}
{"angle": "N8-N9-C10", "value_degrees": 107.7}
{"angle": "N9-C10-C11", "value_degrees": 126.3}

**CCc1c(NC(F)F)ccnc1C(F)(F)NC**

{"bond": "C1-C2", "length_angstrom": 1.531}
{"bond": "C2-C3", "length_angstrom": 1.507}
{"bond": "C3:C4", "length_angstrom": 1.408}
{"bond": "C4-N5", "length_angstrom": 1.388}
{"bond": "N5-C6", "length_angstrom": 1.400}
{"bond": "C6-F7", "length_angstrom": 1.347}
{"bond": "C6-F8", "length_angstrom": 1.367}
{"bond": "C4:C9", "length_angstrom": 1.394}
{"bond": "C9:C10", "length_angstrom": 1.384}
{"bond": "C10:N11", "length_angstrom": 1.329}
{"bond": "N11:C12", "length_angstrom": 1.335}
{"bond": "C12-C13", "length_angstrom": 1.522}
{"bond": "C13-F14", "length_angstrom": 1.393}
{"bond": "C13-F15", "length_angstrom": 1.373}
{"bond": "C13-N16", "length_angstrom": 1.381}
{"bond": "N16-C17", "length_angstrom": 1.453}
{"bond": "C12:C3", "length_angstrom": 1.395}

{"angle": "C1-C2-C3", "value_degrees": 112.8}
{"angle": "C2-C3-C4", "value_degrees": 119.4}
{"angle": "C2-C3-C12", "value_degrees": 124.3}
{"angle": "C4-C3-C12", "value_degrees": 116.3}
{"angle": "C3-C4-N5", "value_degrees": 119.1}
{"angle": "C3-C4-C9", "value_degrees": 119.4}
{"angle": "N5-C4-C9", "value_degrees": 121.5}
{"angle": "C4-N5-C6", "value_degrees": 122.3}
{"angle": "N5-C6-F7", "value_degrees": 108.0}
{"angle": "N5-C6-F8", "value_degrees": 112.9}
{"angle": "F7-C6-F8", "value_degrees": 106.2}
{"angle": "C4-C9-C10", "value_degrees": 118.5}
{"angle": "C9-C10-N11", "value_degrees": 123.5}
{"angle": "C10-N11-C12", "value_degrees": 117.5}